# Calculated conformers (gas phase, atoms numbered as in the SMILES, hydrogens last, ±0.4 kJ/mol)

## OCC[C@H]1CCS1

conformer	shape	energy above the lowest (kJ/mol)
1	H8-O1-C2-C3 174°; O1-C2-C3-C4 -64°; C2-C3-C4-C5 -171°	0.00
2	H8-O1-C2-C3 64°; O1-C2-C3-C4 -74°; C2-C3-C4-C5 -58°	0.04
3	H8-O1-C2-C3 80°; O1-C2-C3-C4 -62°; C2-C3-C4-C5 -167°	1.05
4	H8-O1-C2-C3 53°; O1-C2-C3-C4 -79°; C2-C3-C4-C5 -56°	1.58
5	H8-O1-C2-C3 180°; O1-C2-C3-C4 61°; C2-C3-C4-C5 68°	2.94

## OCC[C@H]1CCSC1

conformer	shape	energy above the lowest (kJ/mol)
1	H9-O1-C2-C3 -179°; O1-C2-C3-C4 -59°; C2-C3-C4-C5 -179°	0.00
2	H9-O1-C2-C3 179°; O1-C2-C3-C4 -62°; C2-C3-C4-C5 170°	0.86
3	H9-O1-C2-C3 65°; O1-C2-C3-C4 57°; C2-C3-C4-C5 62°	1.75
4	H9-O1-C2-C3 -179°; O1-C2-C3-C4 -177°; C2-C3-C4-C5 178°	2.19
5	H9-O1-C2-C3 178°; O1-C2-C3-C4 176°; C2-C3-C4-C5 65°	3.10

## OCC[C@H]1CCSC[C@H]1B(O)O

conformer	shape	energy above the lowest (kJ/mol)
1	H13-O1-C2-C3 76°; O1-C2-C3-C4 -60°; C2-C3-C4-C5 176°; C8-C9-B10-O11 -142°; C9-B10-O11-H26 -180°; C3 on C4 equatorial; B10 on C9 axial	0.00
2	H13-O1-C2-C3 172°; O1-C2-C3-C4 78°; C2-C3-C4-C5 178°; C8-C9-B10-O11 -62°; C9-B10-O11-H26 -3°; C3 on C4 equatorial; B10 on C9 axial	17.80
3	H13-O1-C2-C3 56°; O1-C2-C3-C4 -175°; C2-C3-C4-C5 177°; C8-C9-B10-O11 -50°; C9-B10-O11-H26 179°; C3 on C4 equatorial; B10 on C9 axial	25.48
4	H13-O1-C2-C3 -179°; O1-C2-C3-C4 -178°; C2-C3-C4-C5 78°; C8-C9-B10-O11 133°; C9-B10-O11-H26 179°; C3 on C4 equatorial; B10 on C9 axial	26.66
5	H13-O1-C2-C3 179°; O1-C2-C3-C4 174°; C2-C3-C4-C5 -65°; C8-C9-B10-O11 -60°; C9-B10-O11-H26 176°; C3 on C4 equatorial; B10 on C9 axial	37.08

## OCC[C@H]1CCc2[nH]cnc2[C@H]2CCN[C@H]12

conformer	shape	energy above the lowest (kJ/mol)
1	H17-O1-C2-C3 -70°; O1-C2-C3-C4 76°; C2-C3-C4-C5 170°; hydrogen bond O1-H···N15 1.85 Å	0.00
2	H17-O1-C2-C3 -63°; O1-C2-C3-C4 88°; C2-C3-C4-C5 169°; hydrogen bond O1-H···N15 1.84 Å	8.34
3	H17-O1-C2-C3 179°; O1-C2-C3-C4 -58°; C2-C3-C4-C5 177°	17.05
4	H17-O1-C2-C3 57°; O1-C2-C3-C4 62°; C2-C3-C4-C5 80°	17.66
5	H17-O1-C2-C3 64°; O1-C2-C3-C4 179°; C2-C3-C4-C5 -67°	19.18

## OCC[C@H]1CCc2cncnc2C1

conformer	shape	energy above the lowest (kJ/mol)
1	H14-O1-C2-C3 65°; O1-C2-C3-C4 56°; C2-C3-C4-C5 64°	0.00
2	H14-O1-C2-C3 -64°; O1-C2-C3-C4 -57°; C2-C3-C4-C5 178°	0.03
3	H14-O1-C2-C3 -177°; O1-C2-C3-C4 -175°; C2-C3-C4-C5 177°	1.10
4	H14-O1-C2-C3 176°; O1-C2-C3-C4 56°; C2-C3-C4-C5 56°	1.31
5	H14-O1-C2-C3 61°; O1-C2-C3-C4 -178°; C2-C3-C4-C5 178°	2.15

## OCC[C@H]1CN[C@H]2NCC[C@H]2C1

conformer	shape	energy above the lowest (kJ/mol)
1	H13-O1-C2-C3 62°; O1-C2-C3-C4 64°; C2-C3-C4-C5 74°	0.00
2	H13-O1-C2-C3 -174°; O1-C2-C3-C4 -173°; C2-C3-C4-C5 179°	1.36
3	H13-O1-C2-C3 -178°; O1-C2-C3-C4 -174°; C2-C3-C4-C5 -180°; C3 on C4 axial; N8 on C7 equatorial; C10 on C11 axial	3.08
4	H13-O1-C2-C3 64°; O1-C2-C3-C4 178°; C2-C3-C4-C5 77°; C3 on C4 axial; N8 on C7 equatorial; C10 on C11 axial	4.53
5	H13-O1-C2-C3 -64°; O1-C2-C3-C4 -170°; C2-C3-C4-C5 -180°; C3 on C4 axial; N8 on C7 equatorial; C10 on C11 axial	4.72